Reaction enthalpies from bond strengths, calculated (gas phase, 298.15 K, bond dissociation enthalpies in kcal/mol, machine-learned potential, ±0.5 kcal/mol)

CC(=O)OC(C)=[N+]=[N-] + O (water) → CO (methanol) + CC(=O)OC=[N+]=[N-]
Broken: C-C in CC(=O)OC(C)=[N+]=[N-] 82.3, O-H in O (water) 118.6
Formed: C-O in CO (methanol) 91.8, C-H in CC(=O)OC=[N+]=[N-] 90.6
ΔH = 200.9 - 182.4 = 18.5 kcal/mol